Calculated forces (eV/Å, ±0.009) and positions (Å), distorted molecules. Atoms in the order of the SMILES, hydrogens last

**N#Cc1ccc(/C=C\CCc2ccccc2)cc1**

Energy above the relaxed shape: 2.852 eV

atom  Fx (eV/Å)  Fy (eV/Å)  Fz (eV/Å)  x (Å)   y (Å)   z (Å)
N1    -0.020     -0.038     -0.061     0.514   -3.346  -4.253
C2    0.023      0.044      0.065      0.764   -2.747  -3.294
C3    -0.005     -0.006     -0.018     1.068   -2.004  -2.106
C4    0.008      0.020      0.009      1.420   -0.656  -2.197
C5    -0.012     -0.033     0.017      1.697   0.060   -1.044
C6    0.001      0.036      -0.019     1.614   -0.543  0.215
C7    -0.016     -0.037     -0.003     1.876   0.272   1.417
C8    0.020      0.012      -0.004     1.080   0.377   2.488
C9    -0.010     0.026      -0.075     -0.266  -0.250  2.680
C10   0.218      0.491      -0.015     -1.395  0.744   2.348
C11   -2.653     -6.493     1.096      -1.436  1.082   0.883
C12   5.242      9.966      9.928      -1.073  2.081   0.197
C13   -0.620     0.240      -7.287     -0.971  2.590   -0.955
C14   -0.165     -0.005     -1.640     -1.457  1.655   -1.861
C15   -0.080     -0.140     -0.156     -1.930  0.431   -1.399
C16   -0.646     -1.545     0.124      -1.919  0.151   -0.039
C17   -0.001     -0.001     0.025      1.292   -1.900  0.287
C18   0.000      -0.018     0.007      1.015   -2.629  -0.859
H19   -0.004     -0.004     -0.003     1.464   -0.179  -3.165
H20   0.007      0.010      0.000      1.951   1.109   -1.113
H21   0.006      0.007      0.000      2.771   0.882   1.385
H22   -0.012     0.007      -0.004     1.395   1.060   3.270
H23   0.004      -0.014     -0.001     -0.388  -1.129  2.051
H24   -0.026     0.014      -0.012     -0.372  -0.573  3.717
H25   0.024      0.037      -0.064     -1.264  1.656   2.935
H26   -0.016     0.010      -0.106     -2.346  0.302   2.648
H27   -1.181     -2.282     -2.153     -0.579  3.032   1.109
H28   0.027      -0.072     0.586      -0.605  3.545   -1.306
H29   -0.069     -0.142     -0.130     -1.470  1.879   -2.919
H30   0.021      0.044      0.046      -2.309  -0.303  -2.098
H31   -0.071     -0.141     -0.130     -2.292  -0.804  0.313
H32   0.004      0.000      -0.015     1.270   -2.391  1.251
H33   0.001      0.005      -0.002     0.764   -3.678  -0.797

Bond to hydrogen, length, relaxed length, force on H away from its neighbour:
C4–H19 1.080 1.080 0.001
C5–H20 1.082 1.082 0.011
C7–H21 1.084 1.084 0.009
C8–H22 1.085 1.085 -0.002
C9–H23 1.088 1.088 0.011
C9–H24 1.091 1.091 -0.013
C10–H25 1.092 1.092 -0.001
C10–H26 1.091 1.091 -0.019
C12–H27 1.407 1.082 -3.352
C13–H28 1.081 1.081 -0.245
C14–H29 1.082 1.082 0.099
C15–H30 1.082 1.082 -0.067
C16–H31 1.084 1.084 0.106
C17–H32 1.082 1.082 -0.013
C18–H33 1.080 1.080 -0.005

**C=CC[C@@H]1CC[C@H](C=C)CC1**

Energy above the relaxed shape: 0.432 eV

atom  Fx (eV/Å)  Fy (eV/Å)  Fz (eV/Å)  x (Å)   y (Å)   z (Å)
C1    -1.554     0.169      2.174      2.517   -0.413  2.609
C2    0.251      0.004      -1.091     2.736   -0.044  1.374
C3    -0.638     0.304      0.202      1.806   0.730   0.506
C4    -0.181     -0.293     -0.161     1.395   -0.034  -0.763
C5    -0.037     -0.493     1.264      0.599   0.858   -1.740
C6    -0.997     1.678      -1.154     -0.795  1.127   -1.183
C7    -0.052     1.467      1.277      -1.598  -0.147  -0.909
C8    1.182      1.147      -3.531     -2.991  0.212   -0.407
C9    -3.133     0.328      2.014      -3.497  -0.116  0.733
C10   0.561      -2.327     0.065      -0.814  -0.954  0.073
C11   -1.606     1.855      -0.429     0.609   -1.329  -0.465
H12   0.838      -0.296     -0.459     1.570   -0.104  3.118
H13   0.101      0.004      -0.314     3.198   -0.976  3.235
H14   0.409      -0.011     -0.306     3.649   -0.377  0.915
H15   -0.013     -0.015     -0.027     2.301   1.655   0.192
H16   0.467      -0.199     -0.251     0.915   1.042   1.090
H17   0.423      -0.003     -0.328     2.316   -0.341  -1.237
H18   0.194      -0.266     -0.688     0.455   0.327   -2.660
H19   -0.130     0.166      -0.119     1.164   1.768   -1.923
H20   0.575      -0.544     0.719      -1.368  1.742   -1.945
H21   0.033      -0.373     -0.094     -0.763  1.774   -0.292
H22   -0.094     -0.630     -0.791     -1.694  -0.662  -1.837
H23   0.423      -0.696     0.922      -3.565  0.837   -1.149
H24   1.453      -0.413     -0.236     -4.556  0.201   0.985
H25   0.407      -0.440     0.448      -2.991  -0.684  1.471
H26   -0.022     0.354      0.025      -0.723  -0.478  1.045
H27   0.275      0.405      -0.047     -1.356  -1.904  0.274
H28   0.175      0.020      0.072      0.478   -1.915  -1.379
H29   0.690      -0.901     0.843      1.114   -1.891  0.266

Bond to hydrogen, length, relaxed length, force on H away from its neighbour:
C1–H12 1.119 1.083 -1.000
C1–H13 1.083 1.081 -0.120
C2–H14 1.075 1.085 0.482
C3–H15 1.095 1.095 -0.011
C3–H16 1.110 1.091 -0.563
C4–H17 1.080 1.096 0.505
C5–H18 1.072 1.093 0.696
C5–H19 1.087 1.092 0.091
C6–H20 1.135 1.092 -1.068
C6–H21 1.102 1.094 -0.294
C7–H22 1.066 1.098 1.002
C8–H23 1.127 1.087 -1.208
C9–H24 1.134 1.079 -1.525
C9–H25 1.060 1.083 0.742
C10–H26 1.086 1.094 0.176
C10–H27 1.112 1.091 -0.489
C11–H28 1.094 1.094 -0.092
C11–H29 1.051 1.091 1.399